# Computed conformers (isolated molecules, atoms numbered as in the SMILES, hydrogens last, from a machine-learned potential, ±0.1 kcal/mol)

## CCOc1nsnc1C(F)(F)C(=O)c1ccc(CCO)cc1

conformer: shape | ΔE (kcal/mol)
1: C1-C2-O3-C4 -77°; C2-O3-C4-N5 -9°; N7-C8-C9-F10 17°; C8-C9-C12-O13 128°; C9-C12-C14-C15 165° | 0.00
2: C1-C2-O3-C4 -176°; C2-O3-C4-N5 -3°; N7-C8-C9-F10 -7°; C8-C9-C12-O13 -8°; C9-C12-C14-C15 -175° | 0.73
3: C1-C2-O3-C4 78°; C2-O3-C4-N5 10°; N7-C8-C9-F10 126°; C8-C9-C12-O13 4°; C9-C12-C14-C15 -2° | 1.02
4: C1-C2-O3-C4 77°; C2-O3-C4-N5 7°; N7-C8-C9-F10 123°; C8-C9-C12-O13 8°; C9-C12-C14-C15 174° | 1.06
5: C1-C2-O3-C4 80°; C2-O3-C4-N5 0°; N7-C8-C9-F10 -128°; C8-C9-C12-O13 -4°; C9-C12-C14-C15 -179° | 1.28

## CCOc1nsnc1CCO

1: C1-C2-O3-C4 -179°; C2-O3-C4-N5 0°; N7-C8-C9-C10 -10°; C8-C9-C10-O11 65°; C9-C10-O11-H21 -66°; hydrogen bond O11-H···N7 2.18 Å | 0.00
2: C1-C2-O3-C4 80°; C2-O3-C4-N5 1°; N7-C8-C9-C10 9°; C8-C9-C10-O11 -64°; C9-C10-O11-H21 66°; hydrogen bond O11-H···N7 2.18 Å | 0.42
3: C1-C2-O3-C4 80°; C2-O3-C4-N5 2°; N7-C8-C9-C10 -11°; C8-C9-C10-O11 65°; C9-C10-O11-H21 -66°; hydrogen bond O11-H···N7 2.18 Å | 0.43
4: C1-C2-O3-C4 179°; C2-O3-C4-N5 -1°; N7-C8-C9-C10 -115°; C8-C9-C10-O11 -81°; C9-C10-O11-H21 47° | 1.69

## CCOc1oc(/N=C\[C@@H](C)[C@@H]2CCCCN2)c(C)c1OC

1: C1-C2-O3-C4 -98°; C2-O3-C4-O5 59°; O5-C6-N7-C8 -5°; N7-C8-C9-C10 139°; C8-C9-C11-C12 70°; C9 on C11 equatorial | 0.00
2: C1-C2-O3-C4 70°; C2-O3-C4-O5 -135°; O5-C6-N7-C8 -1°; N7-C8-C9-C10 80°; C8-C9-C11-C12 -177°; C9 on C11 equatorial | 0.01
3: C1-C2-O3-C4 74°; C2-O3-C4-O5 -163°; O5-C6-N7-C8 1°; N7-C8-C9-C10 138°; C8-C9-C11-C12 71°; C9 on C11 equatorial | 0.53
4: C1-C2-O3-C4 68°; C2-O3-C4-O5 58°; O5-C6-N7-C8 129°; N7-C8-C9-C10 124°; C8-C9-C11-C12 174°; C9 on C11 equatorial | 1.88
5: C1-C2-O3-C4 -67°; C2-O3-C4-O5 161°; O5-C6-N7-C8 4°; N7-C8-C9-C10 134°; C8-C9-C11-C12 71° | 5.03